Electron affinities of radicals, calculated (gas phase, 298.15 K, ±0.5 kcal/mol):

radical: anion | electron affinity (kcal/mol)
C=CC1C[C](C)C(=O)O1: C=CC1C[C-](C)C(=O)O1 | 37.4
C=CC1C[C](C(N)=O)OC1=O: C=CC1C[C-](C(N)=O)OC1=O | 38.6
C=CC1C[C](C(C)=O)OC1=O: C=CC1C[C-](C(C)=O)OC1=O | 43.6
C=C[C]1CC(C(N)=O)OC1=O: C=C[C-]1CC(C(N)=O)OC1=O | 50.3
C=C[C]1CC(C(C)=O)OC1=O: C=C[C-]1CC(C(C)=O)OC1=O | 51.0
[CH2]C(=O)C1CC(C=C)C(=O)O1: C=CC1CC(C([CH2-])=O)OC1=O | 56.8
C=CC1C[C](C(N)=O)C(=O)O1: C=CC1C[C-](C(N)=O)C(=O)O1 | 62.6
C=CC1CC(C([NH])=O)C(=O)O1: C=CC1CC(C([NH-])=O)C(=O)O1 | 76.8
C=CC1CC(C([NH])=O)OC1=O: C=CC1CC(C([NH-])=O)OC1=O | 80.9